Acidities (calculated, isolated molecules, 298.15 K, ±0.02 eV)

**CCC1CC(=O)N(C#N)C1**

| ion formed | atom | deprotonation enthalpy (eV) |
| --- | --- | --- |
| CCC1[CH-]C(=O)N(C#N)C1 | C | 15.357 |

**CCC1CC(=O)N(C(C)(C)C)C1**

| ion formed | atom | deprotonation enthalpy (eV) |
| --- | --- | --- |
| CCC1[CH-]C(=O)N(C(C)(C)C)C1 | C | 16.192 |

**CCC1CC(=O)N(C(F)(F)F)C1**

| ion formed | atom | deprotonation enthalpy (eV) |
| --- | --- | --- |
| CCC1[CH-]C(=O)N(C(F)(F)F)C1 | C | 15.586 |

**CCC1CC(=O)N(C)C1**

| ion formed | atom | deprotonation enthalpy (eV) |
| --- | --- | --- |
| CCC1[CH-]C(=O)N(C)C1 | C | 16.262 |

**CCC1CC(=O)N(C2CC2)C1**

| ion formed | atom | deprotonation enthalpy (eV) |
| --- | --- | --- |
| CCC1[CH-]C(=O)N(C2CC2)C1 | C | 16.153 |

**CCC1CC(=O)N(CC)C1**

| ion formed | atom | deprotonation enthalpy (eV) |
| --- | --- | --- |
| CCC1[CH-]C(=O)N(CC)C1 | C | 16.222 |

**CCC1CC(=O)N(CO)C1**

| ion formed | atom | deprotonation enthalpy (eV) |
| --- | --- | --- |
| CCC1CC(=O)N(C[O-])C1 | O | 15.791 |
| CCC1[CH-]C(=O)N(CO)C1 | C | 15.875 |

**CCC1CC(=O)N(Cl)C1**

| ion formed | atom | deprotonation enthalpy (eV) |
| --- | --- | --- |
| CCC1[CH-]C(=O)N(Cl)C1 | C | 15.688 |

**CCC1CC(=O)N(F)C1**

| ion formed | atom | deprotonation enthalpy (eV) |
| --- | --- | --- |
| CCC1[CH-]C(=O)N(F)C1 | C | 15.612 |

**CCC1CC(=O)N(NC(C)=O)C1**

| ion formed | atom | deprotonation enthalpy (eV) |
| --- | --- | --- |
| CCC1CC(=O)N([N-]C(C)=O)C1 | N | 15.014 |
| CCC1[CH-]C(=O)N(NC(C)=O)C1 | C | 15.642 |
| [CH2-]C(=O)NN1CC(CC)CC1=O | C | 15.860 |

**CCC1CC(=O)N(O)C1**

| ion formed | atom | deprotonation enthalpy (eV) |
| --- | --- | --- |
| CCC1CC(=O)N([O-])C1 | O | 15.470 |
| CCC1[CH-]C(=O)N(O)C1 | C | 15.719 |

**CCC1CC(=O)N(OC)C1**

| ion formed | atom | deprotonation enthalpy (eV) |
| --- | --- | --- |
| CCC1[CH-]C(=O)N(OC)C1 | C | 15.865 |